Calculated positions (Å), a relaxed molecule. Atoms in the order of the SMILES, hydrogens last

**C=NC(=O)C[SiH3]**

atom,x (Å),y (Å),z (Å)
C1,-0.970,2.368,0.675
N2,-0.931,1.148,0.326
C3,0.291,0.467,0.585
O4,0.820,0.484,1.672
C5,0.780,-0.336,-0.576
Si6,0.046,-2.075,-0.572
H7,-1.886,2.927,0.533
H8,-0.113,2.874,1.120
H9,1.863,-0.426,-0.508
H10,0.502,0.143,-1.515
H11,-1.424,-2.006,-0.639
H12,0.562,-2.792,-1.753
H13,0.460,-2.777,0.654